**Isomers, calculated (isolated molecules, 298.15 K)**

C8H12O2 (±0.8 kJ/mol):

{"isomer": "O=C(/C=C\\CC1CC1)CO", "relative_enthalpy_kj_per_mol": 8.5}
{"isomer": "O=C(/C=C/CC1CC1)CO", "relative_enthalpy_kj_per_mol": 0.0}

C11H21NO3S2 (±1.1 kJ/mol):

{"isomer": "CS[C@]12CS[C@](C)(O)[C@@H]1OCC[C@@](N)(CO)C2", "relative_enthalpy_kj_per_mol": 7.4}
{"isomer": "CS[C@]12CS[C@@](C)(O)[C@H]1OCC[C@@](N)(CO)C2", "relative_enthalpy_kj_per_mol": 5.2}
{"isomer": "CS[C@]12CS[C@](C)(O)[C@@H]1OCC[C@](N)(CO)C2", "relative_enthalpy_kj_per_mol": 3.8}
{"isomer": "CS[C@]12CS[C@](C)(O)[C@H]1OCC[C@](N)(CO)C2", "relative_enthalpy_kj_per_mol": 0.0}

C9H9NO2 (±0.9 kJ/mol):

{"isomer": "N#CC[C@H](O)/C=C\\c1ccco1", "relative_enthalpy_kj_per_mol": 3.6}
{"isomer": "N#CC[C@H](O)/C=C/c1ccco1", "relative_enthalpy_kj_per_mol": 0.0}

C7H11NSi (±1.7 kJ/mol):

{"isomer": "N#CC/C(=C/[SiH3])C1CC1", "relative_enthalpy_kj_per_mol": 217.0}
{"isomer": "C[Si](C)(C)[C@H]1C=C1C#N", "relative_enthalpy_kj_per_mol": 208.8}
{"isomer": "N#C[C@H]1C=CCC[C@@H]1[SiH3]", "relative_enthalpy_kj_per_mol": 122.2}
{"isomer": "NCc1ccc([SiH3])cc1", "relative_enthalpy_kj_per_mol": 67.5}
{"isomer": "CC[SiH2]c1ccncc1", "relative_enthalpy_kj_per_mol": 47.0}
{"isomer": "Nc1ccc(C[SiH3])cc1", "relative_enthalpy_kj_per_mol": 36.1}
{"isomer": "C[SiH2]c1ccc(N)cc1", "relative_enthalpy_kj_per_mol": 0.0}

C11H13N3O (±1 kJ/mol):

{"isomer": "c1cncc(/N=N/[C@]23CC[C@@H]2CCO3)c1", "relative_enthalpy_kj_per_mol": 113.8}
{"isomer": "c1cncc(/N=N/[C@]23CC[C@H]2CCO3)c1", "relative_enthalpy_kj_per_mol": 0.0}

C7H10O4S (±0.9 kJ/mol):

{"isomer": "CS/C=C\\C(=O)OCOC(C)=O", "relative_enthalpy_kj_per_mol": 3.6}
{"isomer": "CS/C=C/C(=O)OCOC(C)=O", "relative_enthalpy_kj_per_mol": 0.0}

C12H19ClN4O2S (±1.3 kJ/mol):

{"isomer": "CN(C)[C@H](Cl)OC(=O)[C@]1(NN)CCCCc2scnc21", "relative_enthalpy_kj_per_mol": 2.9}
{"isomer": "CN(C)[C@H](Cl)OC(=O)[C@@]1(NN)CCCCc2scnc21", "relative_enthalpy_kj_per_mol": 0.0}

C8H11NO2 (±0.9 kJ/mol):

{"isomer": "C=C[C@H](C#N)O/C=C\\COC", "relative_enthalpy_kj_per_mol": 2.4}
{"isomer": "C=C[C@H](C#N)O/C=C/COC", "relative_enthalpy_kj_per_mol": 0.0}